# Computed effects of one substituent (isolated molecules, 298.15 K, machine-learned potential, ±3 kJ/mol)

## Bond dissociation enthalpy

substituent: molecule, product, bond dissociation enthalpy (kJ/mol)
- methylthio: C=CC(N)C(=O)OCSC, C=C[CH]C(=O)OCSC + [NH2], 281
- cyano: C=CC(N)C(=O)OCC#N, C=C[CH]C(=O)OCC#N + [NH2], 281
- methoxy: C=CC(N)C(=O)OCOC, C=C[CH]C(=O)OCOC + [NH2], 281
- acetamido: C=CC(N)C(=O)OCNC(C)=O, C=C[CH]C(=O)OCNC(C)=O + [NH2], 282
- fluoro: C=CC(N)C(=O)OCF, C=C[CH]C(=O)OCF + [NH2], 282
- hydroxy: C=CC(N)C(=O)OCO, C=C[CH]C(=O)OCO + [NH2], 282
- mercapto: C=CC(N)C(=O)OCS, C=C[CH]C(=O)OCS + [NH2], 282
- carbamoyl: C=CC(N)C(=O)OCC(N)=O, C=C[CH]C(=O)OCC(N)=O + [NH2], 282
- hydroxymethyl: C=CC(N)C(=O)OCCO, C=C[CH]C(=O)OCCO + [NH2], 283
- ethynyl: C#CCOC(=O)C(N)C=C, C#CCOC(=O)[CH]C=C + [NH2], 283
- H: C=CC(N)C(=O)OC, C=C[CH]C(=O)OC + [NH2], 283
- aminomethyl: C=CC(N)C(=O)OCCN, C=C[CH]C(=O)OCCN + [NH2], 283
- benzyl: C=CC(N)C(=O)OCCc1ccccc1, C=C[CH]C(=O)OCCc1ccccc1 + [NH2], 283
- tert-butyl: C=CC(N)C(=O)OCC(C)(C)C, C=C[CH]C(=O)OCC(C)(C)C + [NH2], 284
- ethyl: C=CC(N)C(=O)OCCC, C=C[CH]C(=O)OCCC + [NH2], 284
- isopropyl: C=CC(N)C(=O)OCC(C)C, C=C[CH]C(=O)OCC(C)C + [NH2], 284
- bromo: C=CC(N)C(=O)OCBr, C=C[CH]C(=O)OCBr + [NH2], 284
- cyclopropyl: C=CC(N)C(=O)OCC1CC1, C=C[CH]C(=O)OCC1CC1 + [NH2], 284
- methoxycarbonyl: C=CC(N)C(=O)OCC(=O)OC, C=C[CH]C(=O)OCC(=O)OC + [NH2], 284
- acetyl: C=CC(N)C(=O)OCC(C)=O, C=C[CH]C(=O)OCC(C)=O + [NH2], 284
- phenyl: C=CC(N)C(=O)OCc1ccccc1, C=C[CH]C(=O)OCc1ccccc1 + [NH2], 284
- methylsulfonyl: C=CC(N)C(=O)OCS(C)(=O)=O, C=C[CH]C(=O)OCS(C)(=O)=O + [NH2], 285
- acetoxy: C=CC(N)C(=O)OCOC(C)=O, C=C[CH]C(=O)OCOC(C)=O + [NH2], 286
- formyl: C=CC(N)C(=O)OCC=O, C=C[CH]C(=O)OCC=O + [NH2], 287
- dimethylamino: C=CC(N)C(=O)OCN(C)C, C=C[CH]C(=O)OCN(C)C + [NH2], 287
- nitro: C=CC(N)C(=O)OC[N+](=O)[O-], C=C[CH]C(=O)OC[N+](=O)[O-] + [NH2], 288
- chloro: C=CC(N)C(=O)OCCl, C=C[CH]C(=O)OCCl + [NH2], 288
- trifluoromethyl: C=CC(N)C(=O)OCC(F)(F)F, C=C[CH]C(=O)OCC(F)(F)F + [NH2], 289
- amino: C=CC(N)C(=O)OCN, C=C[CH]C(=O)OCN + [NH2], 289
- methyl: C=CC(N)C(=O)OCC, C=C[CH]C(=O)OCC + [NH2], 290
- carboxy: C=CC(N)C(=O)OCC(=O)O, C=C[CH]C(=O)OCC(=O)O + [NH2], 290
- vinyl: C=CCOC(=O)C(N)C=C, C=C[CH]C(=O)OCC=C + [NH2], 290

- dimethylamino: CN(C)CNC(=O)c1cccc(C(C)(C)C)c1, CN(C)CN[C]=O + CC(C)(C)c1c[c]ccc1, 422
- cyclopropyl: CC(C)(C)c1cccc(C(=O)NCC2CC2)c1, CC(C)(C)c1c[c]ccc1 + O=[C]NCC1CC1, 423
- ethyl: CCCNC(=O)c1cccc(C(C)(C)C)c1, CCCN[C]=O + CC(C)(C)c1c[c]ccc1, 423
- methoxy: COCNC(=O)c1cccc(C(C)(C)C)c1, COCN[C]=O + CC(C)(C)c1c[c]ccc1, 423
- methyl: CCNC(=O)c1cccc(C(C)(C)C)c1, CCN[C]=O + CC(C)(C)c1c[c]ccc1, 423
- tert-butyl: CC(C)(C)CNC(=O)c1cccc(C(C)(C)C)c1, CC(C)(C)CN[C]=O + CC(C)(C)c1c[c]ccc1, 423
- H: CNC(=O)c1cccc(C(C)(C)C)c1, CN[C]=O + CC(C)(C)c1c[c]ccc1, 423
- aminomethyl: CC(C)(C)c1cccc(C(=O)NCCN)c1, CC(C)(C)c1c[c]ccc1 + NCCN[C]=O, 424
- vinyl: C=CCNC(=O)c1cccc(C(C)(C)C)c1, C=CCN[C]=O + CC(C)(C)c1c[c]ccc1, 424
- isopropyl: CC(C)CNC(=O)c1cccc(C(C)(C)C)c1, CC(C)CN[C]=O + CC(C)(C)c1c[c]ccc1, 424
- amino: CC(C)(C)c1cccc(C(=O)NCN)c1, CC(C)(C)c1c[c]ccc1 + NCN[C]=O, 424
- methylthio: CSCNC(=O)c1cccc(C(C)(C)C)c1, CSCN[C]=O + CC(C)(C)c1c[c]ccc1, 425
- ethynyl: C#CCNC(=O)c1cccc(C(C)(C)C)c1, C#CCN[C]=O + CC(C)(C)c1c[c]ccc1, 426
- fluoro: CC(C)(C)c1cccc(C(=O)NCF)c1, CC(C)(C)c1c[c]ccc1 + O=[C]NCF, 427
- acetoxy: CC(=O)OCNC(=O)c1cccc(C(C)(C)C)c1, CC(=O)OCN[C]=O + CC(C)(C)c1c[c]ccc1, 428
- methoxycarbonyl: COC(=O)CNC(=O)c1cccc(C(C)(C)C)c1, COC(=O)CN[C]=O + CC(C)(C)c1c[c]ccc1, 428
- acetyl: CC(=O)CNC(=O)c1cccc(C(C)(C)C)c1, CC(=O)CN[C]=O + CC(C)(C)c1c[c]ccc1, 428
- hydroxymethyl: CC(C)(C)c1cccc(C(=O)NCCO)c1, CC(C)(C)c1c[c]ccc1 + O=[C]NCCO, 428
- formyl: CC(C)(C)c1cccc(C(=O)NCC=O)c1, CC(C)(C)c1c[c]ccc1 + O=[C]NCC=O, 429
- carboxy: CC(C)(C)c1cccc(C(=O)NCC(=O)O)c1, CC(C)(C)c1c[c]ccc1 + O=[C]NCC(=O)O, 429
- chloro: CC(C)(C)c1cccc(C(=O)NCCl)c1, CC(C)(C)c1c[c]ccc1 + O=[C]NCCl, 429
- mercapto: CC(C)(C)c1cccc(C(=O)NCS)c1, CC(C)(C)c1c[c]ccc1 + O=[C]NCS, 429
- trifluoromethyl: CC(C)(C)c1cccc(C(=O)NCC(F)(F)F)c1, CC(C)(C)c1c[c]ccc1 + O=[C]NCC(F)(F)F, 429
- acetamido: CC(=O)NCNC(=O)c1cccc(C(C)(C)C)c1, CC(=O)NCN[C]=O + CC(C)(C)c1c[c]ccc1, 430
- carbamoyl: CC(C)(C)c1cccc(C(=O)NCC(N)=O)c1, CC(C)(C)c1c[c]ccc1 + NC(=O)CN[C]=O, 430
- cyano: CC(C)(C)c1cccc(C(=O)NCC#N)c1, CC(C)(C)c1c[c]ccc1 + N#CCN[C]=O, 430
- hydroxy: CC(C)(C)c1cccc(C(=O)NCO)c1, CC(C)(C)c1c[c]ccc1 + O=[C]NCO, 431
- bromo: CC(C)(C)c1cccc(C(=O)NCBr)c1, CC(C)(C)c1c[c]ccc1 + O=[C]NCBr, 431
- methylsulfonyl: CC(C)(C)c1cccc(C(=O)NCS(C)(=O)=O)c1, CC(C)(C)c1c[c]ccc1 + CS(=O)(=O)CN[C]=O, 434
- nitro: CC(C)(C)c1cccc(C(=O)NC[N+](=O)[O-])c1, CC(C)(C)c1c[c]ccc1 + O=[C]NC[N+](=O)[O-], 437

## Oxime formation with NO

substituent: molecule, product, reaction enthalpy (kJ/mol)
- bromo: CC(=O)CCC(=O)Br, CC(CCC(=O)Br)=NO + O, -42
- hydroxy: CC(=O)CCC(=O)O, CC(CCC(=O)O)=NO + O, -40
- amino: CC(=O)CCC(N)=O, CC(CCC(N)=O)=NO + O, -39
- methoxy: COC(=O)CCC(C)=O, COC(=O)CCC(C)=NO + O, -39
- dimethylamino: CC(=O)CCC(=O)N(C)C, CC(CCC(=O)N(C)C)=NO + O, -37
- acetoxy: CC(=O)CCC(=O)OC(C)=O, CC(=O)OC(=O)CCC(C)=NO + O, -32